**Geometry (calculated, isolated molecules, Å, at the energy minimum)**

24
C10H9N3O2
C -0.36 -1.35 2.74
H 0.37 -2.06 -0.49
C 0.13 -1.46 0.38
C -0.64 1.66 -1.44
C -0.39 0.65 1.40
N 0.56 1.65 -3.50
H 0.12 -3.16 1.68
N 1.05 0.07 -1.89
O 2.21 0.11 -3.86
O -1.03 3.22 -3.17
C -0.02 -2.09 1.60
H -1.42 2.06 -0.82
H -0.51 1.72 1.33
H -0.79 0.61 3.50
C 1.34 0.57 -3.15
H 0.74 2.04 -4.41
H 1.68 -0.64 -1.57
C -0.43 2.27 -2.73
C -0.05 -0.08 0.25
H -0.64 -2.96 3.96
N -0.45 -1.97 3.98
C -0.54 0.03 2.62
C 0.10 0.60 -1.04
H -1.01 -1.49 4.66
SMILES: Nc1ccc(-c2cc(=O)[nH]c(=O)[nH]2)cc1

39
C13H17BN4O2S2
H -0.14 -2.94 0.48
C 1.66 1.80 -1.80
H 1.82 0.44 -0.20
N 2.45 1.16 -2.73
H 0.62 1.71 0.03
C -0.33 -0.48 2.39
H -2.44 -2.10 0.10
H 0.27 -2.44 2.97
H 0.86 -2.38 -0.84
C -0.91 -0.24 1.12
H -2.43 1.87 2.76
C -0.06 0.07 -1.25
C 1.04 1.01 -0.70
N -1.82 1.12 2.48
S 2.24 3.60 -3.28
H 1.04 -0.94 4.78
N -1.82 0.73 1.19
H -1.63 -1.41 -2.78
H -1.63 1.74 -3.69
H -0.82 0.63 4.28
B -1.16 0.97 -1.99
H 3.47 1.81 -4.45
H -3.07 -2.40 -2.20
C 0.73 -1.48 2.72
N 1.45 3.09 -1.93
C 2.84 2.04 -3.61
C -0.94 0.43 3.23
H 2.40 -1.79 4.05
O -2.17 1.64 -1.39
C 1.63 -1.05 3.87
C -0.60 -0.92 -0.18
H 0.41 -0.53 -2.03
C -1.84 -1.64 -0.68
S 1.76 -1.75 1.25
C 0.41 -2.08 0.10
H 2.10 -0.09 3.64
C -2.19 -1.82 -1.95
O -0.99 1.13 -3.34
H -2.23 1.46 -0.44
SMILES: C=C[C@]1([C@H](Cc2ncsn2)B(O)O)CS[C@@H](C)c2c[nH]nc21